# Computed conformers of COC(=O)c1cncc(C(C)C)c1 (gas phase, atoms numbered as in the SMILES, hydrogens last, from a machine-learned potential, ±0.004 eV)

conformer: shape | ΔE (eV)
1: C1-O2-C3-O4 0°; O2-C3-C5-C6 0°; C8-C9-C10-C11 118° | 0.000
2: C1-O2-C3-O4 0°; O2-C3-C5-C6 -180°; C8-C9-C10-C11 118° | 0.017
3: C1-O2-C3-O4 0°; O2-C3-C5-C6 0°; C8-C9-C10-C11 62° | 0.019
4: C1-O2-C3-O4 0°; O2-C3-C5-C6 180°; C8-C9-C10-C11 -147° | 0.031
5: C1-O2-C3-O4 0°; O2-C3-C5-C6 -180°; C8-C9-C10-C11 62° | 0.035